Calculated heats of reaction (isolated molecules, 298.15 K, machine-learned potential, ±2 kJ/mol)

reaction: type, ΔH (kJ/mol), ΔG (kJ/mol), log10 K
- CC(F)CN(C)C + C -> CC + CN(C)CCF: exchange of groups with methane, 30.4, 26.6, -4.7
- CC(F)CN(C)C + ClCl -> CC(F)CN(C)CCl + Cl: chlorination of a saturated carbon, -143.9, -141.2, 24.7
- CC(F)CN(C)C + C -> CC(C)F + CN(C)C: exchange of groups with methane, 8.7, 3.7, -0.6
- CC(F)CN(C)C + ClCl -> CN(C)CC(F)CCl + Cl: chlorination of a saturated carbon, -114.6, -111.5, 19.5
- NCc1ccc[nH]1 + O[N+](=O)[O-] -> NCc1ccc([N+](=O)[O-])[nH]1 + O: nitration of the aromatic ring with nitric acid, -133.9, -128.0, 22.4
- NCc1ccc[nH]1 + C -> CN + Cc1ccc[nH]1: exchange of groups with methane, 23.6, 13.9, -2.4
- NCc1ccc[nH]1 + ClCl -> NCc1ccc(Cl)[nH]1 + Cl: chlorination of the aromatic ring, -114.5, -113.0, 19.8
- NCc1ccc[nH]1 + O[N+](=O)[O-] -> NCc1cc([N+](=O)[O-])c[nH]1 + O: nitration of the aromatic ring with nitric acid, -133.9, -128.2, 22.5